Computed isomers (isolated molecules, 298.15 K)

**C6H5N3O2 (±0.5 kcal/mol)**

isomer: ΔH relative to the lowest isomer listed (kcal/mol)
- C=Cc1ccnc([N+](=O)[O-])n1: 86.0
- CC(=O)NC#Cc1ncon1: 66.6
- CC(=O)Nc1cc(C#N)on1: 36.8
- CC(=O)Nc1nc(C#N)co1: 11.3
- NC(=O)c1nccc(C=O)n1: 2.4
- NC(=O)c1ccnc(C=O)n1: 0.0

**C5H6O3 (±0.4 kcal/mol)**

- C#C[C@H](O)[C@H](O)C=O: 22.0
- C#CCC(O)(O)C=O: 13.2
- C#CCC(=O)C(O)O: 12.5
- O=CC(=O)/C=C/CO: 0.0

**C7H8O4S (±0.2 kcal/mol)**

- C#C[C@H]1C[C@@H](S(C)(=O)=O)OC1=O: 2.5
- C#C[C@H]1C[C@H](S(C)(=O)=O)OC1=O: 0.0

**C5H7F2NO2 (±0.2 kcal/mol)**

- COC(=O)/C=N\CC(F)F: 1.2
- COC(=O)/C=N/CC(F)F: 0.0